Isomers of C12H11NO3S, calculated (isolated molecules, 298.15 K, machine-learned potential, ±0.03 eV)

isomer,ΔH relative to the lowest isomer listed (eV)
CS(=O)(=O)c1cccc2ccc(C(N)=O)cc12,0.018
N#Cc1ccc(CC(=O)SCCC(=O)O)cc1,0.000
C[S@@](=O)/C=C/C(=O)OCc1ccc(C#N)cc1,2.016
COC(=O)CC(=S)OCc1ccc(C#N)cc1,1.156
O=C(O)[C@@H](NOc1ccccc1)c1cccs1,2.145
CC#CCSC(=O)Cc1ccc([N+](=O)[O-])cc1,4.760
C=C[C@@H](S/C=C/C=O)c1ccc([N+](=O)[O-])cc1,4.720
O=C(OCc1ccncc1)OCc1cccs1,0.876
C[S@@](=O)[C@H]1C(=O)OC[C@@H]1c1ccc(C#N)cc1,1.341
CC(=O)c1ccc2ccc(S(C)(=O)=O)nc2c1,0.759
Cc1cccc(S(=O)(=O)c2ccc(O)nc2)c1,0.792
O=[N+]([O-])c1ccc(C[C@@H](O)c2cccs2)cc1,3.422